Computed heats of reaction (isolated molecules, 298.15 K, from a machine-learned potential, ±3 kJ/mol)

{"reaction": "CC(=O)NC1COC(CCCl)C1 + Cl → CCC1CC(NC(C)=O)CO1 + ClCl", "type": "reverse of the chlorination of a saturated carbon", "reaction_enthalpy_kj_per_mol": 115.8, "gibbs_energy_of_reaction_kj_per_mol": 112.8}
{"reaction": "CC + CCC1CC(NC=O)CO1 → CCC1CC(NC(C)=O)CO1 + C", "type": "reverse of the exchange of groups with methane", "reaction_enthalpy_kj_per_mol": -37.2, "gibbs_energy_of_reaction_kj_per_mol": -36.1}
{"reaction": "CCC1CC(OC(=O)CCl)CO1 + Cl → CCC1CC(OC(C)=O)CO1 + ClCl", "type": "reverse of the chlorination of a saturated carbon", "reaction_enthalpy_kj_per_mol": 95.7, "gibbs_energy_of_reaction_kj_per_mol": 91.4}
{"reaction": "CC(=O)O + CCC1CC(O)CO1 → CCC1CC(OC(C)=O)CO1 + O", "type": "reverse of the hydrolysis of the C(=O)-O bond", "reaction_enthalpy_kj_per_mol": -16.2, "gibbs_energy_of_reaction_kj_per_mol": -11.0}
{"reaction": "CCC1CC(S(C)(=O)=O)C(Cl)O1 + Cl → CCC1CC(S(C)(=O)=O)CO1 + ClCl", "type": "reverse of the chlorination of a saturated carbon", "reaction_enthalpy_kj_per_mol": 136.3, "gibbs_energy_of_reaction_kj_per_mol": 133.6}
{"reaction": "CC + CC1CC(S(C)(=O)=O)CO1 → CCC1CC(S(C)(=O)=O)CO1 + C", "type": "reverse of the exchange of groups with methane", "reaction_enthalpy_kj_per_mol": -11.8, "gibbs_energy_of_reaction_kj_per_mol": -7.8}
{"reaction": "CCC1(Cl)CC(S)CO1 + Cl → CCC1CC(S)CO1 + ClCl", "type": "reverse of the chlorination of a saturated carbon", "reaction_enthalpy_kj_per_mol": 150.9, "gibbs_energy_of_reaction_kj_per_mol": 149.4}
{"reaction": "CC + CC1CC(S)CO1 → CCC1CC(S)CO1 + C", "type": "reverse of the exchange of groups with methane", "reaction_enthalpy_kj_per_mol": -11.8, "gibbs_energy_of_reaction_kj_per_mol": -6.5}
{"reaction": "CCC1OCC([N+](=O)[O-])C1Cl + Cl → CCC1CC([N+](=O)[O-])CO1 + ClCl", "type": "reverse of the chlorination of a saturated carbon", "reaction_enthalpy_kj_per_mol": 114.6, "gibbs_energy_of_reaction_kj_per_mol": 111.4}
{"reaction": "CCC1CC(N)CO1 + 2 O → CCC1CC([N+](=O)[O-])CO1 + 3 [H][H]", "type": "reverse of the reduction of the nitro group with hydrogen", "reaction_enthalpy_kj_per_mol": 431.6, "gibbs_energy_of_reaction_kj_per_mol": 417.3}
{"reaction": "CC + CC1CC(c2ccccc2)CO1 → CCC1CC(c2ccccc2)CO1 + C", "type": "reverse of the exchange of groups with methane", "reaction_enthalpy_kj_per_mol": -10.6, "gibbs_energy_of_reaction_kj_per_mol": -6.5}
{"reaction": "CCC1CC(Cl)(c2ccccc2)CO1 + Cl → CCC1CC(c2ccccc2)CO1 + ClCl", "type": "reverse of the chlorination of a saturated carbon", "reaction_enthalpy_kj_per_mol": 126.3, "gibbs_energy_of_reaction_kj_per_mol": 124.3}